Reaction thermochemistry (computed, isolated molecules, 298.15 K, ±0.7 kcal/mol)

| reaction | type | ΔH (kcal/mol) | ΔG (kcal/mol) | log10 K |
| --- | --- | --- | --- | --- |
| C=CCC1CCC(CC#N)C1=O + C → C=CCC1CCC(C)C1=O + CC#N | exchange of groups with methane | 1.7 | 0.2 | -0.2 |
| CS(=O)(=O)c1ccc(C(=O)O)nn1 + C → Cc1ccc(S(C)(=O)=O)nn1 + O=CO | exchange of groups with methane | 5.5 | 2.4 | -1.8 |